Computed isomers (isolated molecules, 298.15 K, ±1.1 kJ/mol)

C9H12N2S:

isomer: enthalpy above the lowest of these (kJ/mol)
c1nc2c(s1)[C@H]1NCC[C@@H]1CC2: 17
c1nc2c(s1)[C@H]1NCC[C@H]1CC2: 0

C7H9ClO:

C#CCC/C(O)=C\CCl: 4
C#CCC/C(O)=C/CCl: 0

C13H18N6O3S:

CNCC(C)(C)c1snc2cc([N+](=O)[O-])cc(NN/C=N/O)c12: 1
CNCC(C)(C)c1snc2cc([N+](=O)[O-])cc(NN/C=N\O)c12: 0

C11H19ClF3N3O3:

CN[C@]12N[C@@](Cl)(OC(F)(F)F)CC[C@]1(NO)CCCCO2: 12
CN[C@]12N[C@@](Cl)(OC(F)(F)F)CC[C@@]1(NO)CCCCO2: 3
CN[C@]12N[C@](Cl)(OC(F)(F)F)CC[C@]1(NO)CCCCO2: 4
CN[C@]12N[C@](Cl)(OC(F)(F)F)CC[C@@]1(NO)CCCCO2: 0

C4H7NO2S:

C[S@](=O)[C@@](C)(O)C#N: 9
C[S@](=O)[C@](C)(O)C#N: 0

C13H21F3N2OS:

C=C[C@H](/C(=N\O)C(F)(F)F)C(C)(C)[C@@H]1NCCCCS1: 0
C=C[C@H](/C(=N\O)C(F)(F)F)C(C)(C)[C@H]1NCCCCS1: 6
C=C[C@H](/C(=N/O)C(F)(F)F)C(C)(C)[C@@H]1NCCCCS1: 4
C=C[C@H](/C(=N/O)C(F)(F)F)C(C)(C)[C@H]1NCCCCS1: 9

C2H5BClNO2:

OB(O)[N@]1C[C@@H]1Cl: 0
OB(O)[N@]1C[C@H]1Cl: 0

C14H24ClFN4S:

CS[C@]1(F)[C@@H](N)[C@H](C)C[C@H]1[C@H](n1cc(Cl)nn1)C(C)(C)C: 0
CS[C@]1(F)[C@@H](N)[C@@H](C)C[C@H]1[C@@H](n1cc(Cl)nn1)C(C)(C)C: 15
CS[C@]1(F)[C@H]([C@@H](n2cc(Cl)nn2)C(C)(C)C)C[C@@H](C)[C@H]1N: 14
CS[C@]1(F)[C@H](N)[C@H](C)C[C@@H]1[C@H](n1cc(Cl)nn1)C(C)(C)C: 19